**Calculated electron affinities of radicals (gas phase, 298.15 K, machine-learned potential, ±1.9 kJ/mol)**

| radical | anion | electron affinity (kJ/mol) |
| --- | --- | --- |
| [NH]N=CC=CB(O)O | [NH-]N=CC=CB(O)O | 218.4 |
| NN=CC=CB([O])O | NN=CC=CB([O-])O | 320.2 |
| [O]CC1CCCC(O)O1 | [O-]CC1CCCC(O)O1 | 199.0 |
| [O]C1CCCC(CO)O1 | [O-]C1CCCC(CO)O1 | 252.8 |
| C=CC(=C)CC[O] | C=CC(=C)CC[O-] | 194.1 |